Calculated bond dissociation enthalpies (gas phase, 298.15 K, some bonds left out, ±0.02 eV)

SC1CCCC(Cl)N1

bond	radicals formed	bond dissociation enthalpy (eV)
C-S	[SH] (sulfanyl radical) + ClC1CCC[CH]N1	3.051
C-Cl	SC1CCC[CH]N1 + [Cl] (chlorine atom)	3.613
S-H	[S]C1CCCC(Cl)N1 + [H] (hydrogen atom)	3.823
C-H	S[C]1CCCC(Cl)N1 + [H] (hydrogen atom)	3.924
C-H	SC1CCC[C](Cl)N1 + [H] (hydrogen atom)	4.132
C-H	SC1[CH]CCC(Cl)N1 + [H] (hydrogen atom)	4.323
C-H	SC1C[CH]CC(Cl)N1 + [H] (hydrogen atom)	4.325
N-H	SC1CCCC(Cl)[N]1 + [H] (hydrogen atom)	4.422

C=CC=CC(=O)C#N

bond	radicals formed	bond dissociation enthalpy (eV)
C-H	C=[C]C=CC(=O)C#N + [H] (hydrogen atom)	4.247
C-C	[CH]=CC=C + N#C[C]=O	4.471
C-H	C=C[C]=CC(=O)C#N + [H] (hydrogen atom)	4.480
C-C	C=CC=C[C]=O + [C]#N	4.636
C-H	[CH]=CC=CC(=O)C#N + [H] (hydrogen atom)	4.872
C-H	C=CC=[C]C(=O)C#N + [H] (hydrogen atom)	4.961
C-C	[CH]=C (vinyl radical) + [CH]=CC(=O)C#N	5.157

O=c1cc(-c2ccncc2)[nH]c(=O)[nH]1

bond	radicals formed	bond dissociation enthalpy (eV)
N-H	O=C1C=C(c2ccncc2)[N]C(=O)N1 + [H] (hydrogen atom)	4.348
C-H	O=c1cc(-c2c[c]ncc2)[nH]c(=O)[nH]1 + [H] (hydrogen atom)	4.685
C-H	O=c1cc(-c2[c]cncc2)[nH]c(=O)[nH]1 + [H] (hydrogen atom)	4.884
C-C	O=c1c[c][nH]c(=O)[nH]1 + [c]1ccncc1	5.119
C-H	O=c1[c]c(-c2ccncc2)[nH]c(=O)[nH]1 + [H] (hydrogen atom)	5.177
N-H	O=C1C=C(c2ccncc2)NC(=O)[N]1 + [H] (hydrogen atom)	5.285

O=C(S)C=CC(O)Oc1ccccc1

bond	radicals formed	bond dissociation enthalpy (eV)
C-O	O=C(S)C=C[CH]O + [O]c1ccccc1 (phenoxy radical)	1.856
C-H	O=C(S)C=C[C](O)Oc1ccccc1 + [H] (hydrogen atom)	2.919
C-S	O=[C]C=CC(O)Oc1ccccc1 + [SH] (sulfanyl radical)	3.227
C-O	O=C(S)C=C[CH]Oc1ccccc1 + [OH] (hydroxyl radical)	3.433
S-H	O=C([S])C=CC(O)Oc1ccccc1 + [H] (hydrogen atom)	3.852
C-C	O=[C]S + [CH]=CC(O)Oc1ccccc1	4.063
C-C	[CH]=CC(=O)S + O[CH]Oc1ccccc1	4.312
C-O	[O]C(O)C=CC(=O)S + [c]1ccccc1 (phenyl radical)	4.412
O-H	[O]C(C=CC(=O)S)Oc1ccccc1 + [H] (hydrogen atom)	4.682
C-H	O=C(S)C=[C]C(O)Oc1ccccc1 + [H] (hydrogen atom)	4.755
C-H	O=C(S)[C]=CC(O)Oc1ccccc1 + [H] (hydrogen atom)	4.801
C-H	O=C(S)C=CC(O)Oc1c[c]ccc1 + [H] (hydrogen atom)	4.889
C-H	O=C(S)C=CC(O)Oc1[c]cccc1 + [H] (hydrogen atom)	4.917
C-H	O=C(S)C=CC(O)Oc1cc[c]cc1 + [H] (hydrogen atom)	4.928

CSCCC(CN)CS

bond	radicals formed	bond dissociation enthalpy (eV)
C-S	C[S] + [CH2]CC(CN)CS	3.116
C-S	[CH3] (methyl radical) + NCC(CS)CC[S]	3.183
C-S	[CH2]C(CN)CCSC + [SH] (sulfanyl radical)	3.265
C-C	CSCC[CH]CS + [CH2]N	3.421
C-C	[CH2]SC + [CH2]C(CN)CS	3.507
C-C	CSCC[CH]CN + [CH2]S	3.574
S-H	CSCCC(CN)C[S] + [H] (hydrogen atom)	3.715
C-C	[CH2]CSC + NC[CH]CS	3.716
C-N	[CH2]C(CS)CCSC + [NH2] (amino radical)	3.720
C-H	CS[CH]CC(CN)CS + [H] (hydrogen atom)	3.982
C-H	CSCCC([CH]N)CS + [H] (hydrogen atom)	4.009
C-H	[CH2]SCCC(CN)CS + [H] (hydrogen atom)	4.046
C-H	CSCCC([CH]S)CN + [H] (hydrogen atom)	4.077
C-H	CSCC[C](CN)CS + [H] (hydrogen atom)	4.170
C-H	CSC[CH]C(CN)CS + [H] (hydrogen atom)	4.230
N-H	CSCCC(C[NH])CS + [H] (hydrogen atom)	4.339

Cc1cc([N+](=O)[O-])n[nH]1

bond	radicals formed	bond dissociation enthalpy (eV)
C-N	Cc1c[c]n[nH]1 + O=[N+][O-]	3.231
C-H	[CH2]c1cc([N+](=O)[O-])n[nH]1 + [H] (hydrogen atom)	3.943
N-H	CC1=CC([N+](=O)[O-])=N[N]1 + [H] (hydrogen atom)	4.721
C-C	[CH3] (methyl radical) + O=[N+]([O-])c1c[c][nH]n1	4.884
C-H	Cc1[c]c([N+](=O)[O-])n[nH]1 + [H] (hydrogen atom)	5.328

CC(=O)c1ccc2nc(Br)[nH]c2c1

bond	radicals formed	bond dissociation enthalpy (eV)
C-Br	CC(=O)c1ccc2n[c][nH]c2c1 + [Br] (bromine atom)	3.617
C-C	[CH3] (methyl radical) + O=[C]c1ccc2nc(Br)[nH]c2c1	3.693
C-H	[CH2]C(=O)c1ccc2nc(Br)[nH]c2c1 + [H] (hydrogen atom)	4.196
C-C	C[C]=O (acetyl radical) + Brc1nc2cc[c]cc2[nH]1	4.298
N-H	CC(=O)c1ccc2c(c1)[N]C(Br)=N2 + [H] (hydrogen atom)	4.301
C-H	CC(=O)c1[c]cc2nc(Br)[nH]c2c1 + [H] (hydrogen atom)	4.870
C-H	CC(=O)c1[c]c2[nH]c(Br)nc2cc1 + [H] (hydrogen atom)	4.923
C-H	CC(=O)c1c[c]c2nc(Br)[nH]c2c1 + [H] (hydrogen atom)	4.990

N#CC(N)(CC=O)c1ccc([N+](=O)[O-])cc1

bond	radicals formed	bond dissociation enthalpy (eV)
C-C	N#C[C](N)c1ccc([N+](=O)[O-])cc1 + [CH2]C=O	2.494
C-N	N#C[C](CC=O)c1ccc([N+](=O)[O-])cc1 + [NH2] (amino radical)	3.024
C-C	[CH2]C(N)(C#N)c1ccc([N+](=O)[O-])cc1 + [CH]=O (formyl radical)	3.666
C-C	N#C[C](N)CC=O + O=[N+]([O-])c1cc[c]cc1	3.675
C-H	N#CC(N)(C[C]=O)c1ccc([N+](=O)[O-])cc1 + [H] (hydrogen atom)	3.913
C-H	N#CC(N)([CH]C=O)c1ccc([N+](=O)[O-])cc1 + [H] (hydrogen atom)	4.143
C-C	[C]#N + N[C](CC=O)c1ccc([N+](=O)[O-])cc1	4.194
N-H	N#CC([NH])(CC=O)c1ccc([N+](=O)[O-])cc1 + [H] (hydrogen atom)	4.525
C-H	N#CC(N)(CC=O)c1[c]cc([N+](=O)[O-])cc1 + [H] (hydrogen atom)	4.948
C-H	N#CC(N)(CC=O)c1c[c]c([N+](=O)[O-])cc1 + [H] (hydrogen atom)	5.014